Acidities, computed (isolated molecules, 298.15 K, ±0.5 kcal/mol)

**CCCS(=O)(=O)NCCN**

ion formed,atom,deprotonation enthalpy (kcal/mol)
CCCS(=O)(=O)[N-]CCN,N,344.4
CC[CH-]S(=O)(=O)NCCN,C,367.6

**COCCCC(=O)O**

ion formed,atom,deprotonation enthalpy (kcal/mol)
COCCCC(=O)[O-],O,344.1
COCC[CH-]C(=O)O,C,366.5

**CC#CC1CCC1C(N)=O**

ion formed,atom,deprotonation enthalpy (kcal/mol)
CC#CC1CCC1C([NH-])=O,N,358.5
CC#CC1CC[C-]1C(N)=O,C,375.1

**CSc1ccc2ccc(NC(C)=O)cc2n1**

ion formed,atom,deprotonation enthalpy (kcal/mol)
CSc1ccc2ccc([N-]C(C)=O)cc2n1,N,342.8
[CH2-]C(=O)Nc1ccc2ccc(SC)nc2c1,C,361.0